## Isomers of C7H9NO, calculated (isolated molecules, 298.15 K, ±0.008 eV)

isomer,enthalpy above the lowest of these (eV)
CC#CN1C[C@H]1[C@@H]1CO1,0.044
CC#CN1C[C@H]1[C@H]1CO1,0.000